**Tautomers, calculated (isolated molecules, 298.15 K, machine-learned potential, ±0.5 kcal/mol)**

tautomer A: tautomer B | ΔH (A to B) (kcal/mol) | ΔG (A to B) (kcal/mol) | B at equilibrium (%)
- OC1=C(c2ccccc2)C1: O=C1CC1c1ccccc1 | -17.0 | -16.5 | >99
- OC1=CC1c1ccccc1: O=C1CC1c1ccccc1 | -19.7 | -19.6 | >99